## Deprotonation enthalpies of C#Cc1ccc(C#N)o1 (calculated, gas phase, 298.15 K, from a machine-learned potential, ±0.5 kcal/mol)

ion formed,atom,deprotonation enthalpy (kcal/mol)
[C-]#Cc1ccc(C#N)o1,C,356.3